Relaxed molecules: calculated positions (Å); atoms in the order of the SMILES, hydrogens last

## O=C(C[SiH3])SCOc1ccccc1

Bonds of each atom but hydrogen, with their lengths:
O1: C2 1.206
C2: O1 1.206, C3 1.494, S5 1.789
C3: C2 1.494, Si4 1.894, H14 1.091, H15 1.091
Si4: C3 1.894, H16 1.473, H17 1.476, H18 1.473
S5: C2 1.789, C6 1.812
C6: S5 1.812, O7 1.405, H19 1.084, H20 1.091
O7: C6 1.405, C8 1.376
C8: O7 1.376, C9 1.391, C13 1.391
C9: C8 1.391, C10 1.387, H21 1.081
C10: C9 1.387, C11 1.392, H22 1.082
C11: C10 1.392, C12 1.389, H23 1.080
C12: C11 1.389, C13 1.392, H24 1.080
C13: C8 1.391, C12 1.392, H25 1.079

Double bond: O1=C2
Aromatic bonds: C8:C9, C8:C13, C9:C10, C10:C11, C11:C12, C12:C13

Angles: O1–C2–C3 124°, O1–C2–S5 124°, C3–C2–S5 112°, C2–C3–Si4 110°, C2–S5–C6 101°, S5–C6–O7 112°, C6–O7–C8 118°, O7–C8–C9 116°, O7–C8–C13 123°, C9–C8–C13 120°, C8–C9–C10 120°, C9–C10–C11 120°, C10–C11–C12 119°, C11–C12–C13 121°, C8–C13–C12 119°

atom  x (Å)   y (Å)   z (Å)
O1    -1.666  -1.876  -0.838
C2    -1.624  -0.830  -1.436
C3    -2.678  0.226   -1.354
Si4   -2.409  1.289   0.190
S5    -0.257  -0.339  -2.480
C6    0.995   -1.552  -1.986
O7    2.055   -0.961  -1.278
C8    1.773   -0.414  -0.047
C9    2.500   0.721   0.297
C10   2.308   1.312   1.537
C11   1.387   0.781   2.435
C12   0.667   -0.353  2.082
C13   0.855   -0.961  0.844
H14   -3.655  -0.254  -1.283
H15   -2.650  0.875   -2.230
H16   -2.581  0.453   1.391
H17   -3.425  2.359   0.177
H18   -1.057  1.872   0.159
H19   1.439   -1.964  -2.885
H20   0.471   -2.332  -1.432
H21   3.204   1.123   -0.418
H22   2.875   2.195   1.799
H23   1.233   1.246   3.398
H24   -0.049  -0.777  2.771
H25   0.283   -1.839  0.586

## C#C[C@@H](Cl)CCl

Bonds of each atom but hydrogen, with their lengths:
C1: C2 1.203, H7 1.061
C2: C1 1.203, C3 1.453
C3: C2 1.453, Cl4 1.798, C5 1.520, H8 1.087
Cl4: C3 1.798
C5: C3 1.520, Cl6 1.778, H9 1.084, H10 1.085
Cl6: C5 1.778

Triple bond: C1#C2

Angles: C1–C2–C3 179°, C2–C3–Cl4 110°, C2–C3–C5 113°, Cl4–C3–C5 107°, C3–C5–Cl6 110°

atom  x (Å)   y (Å)   z (Å)
C1    -1.605  -0.684  -1.506
C2    -0.584  -0.492  -0.899
C3    0.635   -0.249  -0.146
Cl4   1.856   0.557   -1.192
C5    0.423   0.650   1.061
Cl6   -0.610  -0.169  2.254
H7    -2.504  -0.857  -2.043
H8    1.082   -1.190  0.166
H9    1.373   0.863   1.537
H10   -0.068  1.572   0.767

## FC(F)(F)COCc1ccc(C(F)(F)F)cc1

Bonds of each atom but hydrogen, with their lengths:
F1: C2 1.337
C2: F1 1.337, F3 1.331, F4 1.342, C5 1.517
F3: C2 1.331
F4: C2 1.342
C5: C2 1.517, O6 1.399, H18 1.093, H19 1.086
O6: C5 1.399, C7 1.428
C7: O6 1.428, C8 1.504, H20 1.090, H21 1.088
C8: C7 1.504, C9 1.390, C17 1.396
C9: C8 1.390, C10 1.391, H22 1.083
C10: C9 1.391, C11 1.387, H23 1.080
C11: C10 1.387, C12 1.500, C16 1.393
C12: C11 1.500, F13 1.342, F14 1.337, F15 1.336
F13: C12 1.342
F14: C12 1.337
F15: C12 1.336
C16: C11 1.393, C17 1.386, H24 1.079
C17: C8 1.396, C16 1.386, H25 1.081

Aromatic bonds: C8:C9, C8:C17, C9:C10, C10:C11, C11:C16, C16:C17

Angles: F1–C2–F3 108°, F1–C2–F4 107°, F1–C2–C5 110°, F3–C2–F4 107°, F3–C2–C5 112°, F4–C2–C5 112°, C2–C5–O6 113°, C5–O6–C7 116°, O6–C7–C8 113°, C7–C8–C9 121°, C7–C8–C17 120°, C9–C8–C17 119°, C8–C9–C10 121°, C9–C10–C11 119°, C10–C11–C12 120°, C10–C11–C16 121°, C12–C11–C16 120°, C11–C12–F13 111°, C11–C12–F14 112°, C11–C12–F15 112°, F13–C12–F14 107°, F13–C12–F15 107°, F14–C12–F15 107°, C11–C16–C17 120°, C8–C17–C16 121°

atom  x (Å)   y (Å)   z (Å)
F1    -1.849  1.600   -3.541
C2    -2.098  0.466   -2.878
F3    -3.253  -0.024  -3.323
F4    -1.138  -0.410  -3.214
C5    -2.128  0.744   -1.387
O6    -2.539  -0.355  -0.626
C7    -1.549  -1.359  -0.399
C8    -0.322  -0.821  0.285
C9    0.933   -0.954  -0.298
C10   2.066   -0.454  0.336
C11   1.936   0.190   1.558
C12   3.143   0.782   2.224
F13   3.309   2.070   1.886
F14   3.048   0.743   3.557
F15   4.267   0.145   1.883
C16   0.684   0.337   2.151
C17   -0.438  -0.171  1.515
H18   -1.139  1.112   -1.102
H19   -2.858  1.533   -1.230
H20   -1.273  -1.851  -1.332
H21   -2.051  -2.086  0.236
H22   1.028   -1.449  -1.256
H23   3.040   -0.563  -0.118
H24   0.595   0.834   3.105
H25   -1.414  -0.060  1.967

## C[S@@](=O)C[C@@H](O)[C@H](O)CCO

Bonds of each atom but hydrogen, with their lengths:
C1: S2 1.792, H12 1.088, H13 1.087, H14 1.088
S2: C1 1.792, O3 1.495, C4 1.804
O3: S2 1.495
C4: S2 1.804, C5 1.523, H15 1.090, H16 1.092
C5: C4 1.523, O6 1.420, C7 1.523, H17 1.094
O6: C5 1.420, H18 0.969
C7: C5 1.523, O8 1.417, C9 1.520, H19 1.097
O8: C7 1.417, H20 0.963
C9: C7 1.520, C10 1.512, H21 1.090, H22 1.091
C10: C9 1.512, O11 1.429, H23 1.091, H24 1.092
O11: C10 1.429, H25 0.958

Double bond: S2=O3

Angles: C1–S2–O3 106°, C1–S2–C4 97°, O3–S2–C4 106°, S2–C4–C5 108°, C4–C5–O6 111°, C4–C5–C7 113°, O6–C5–C7 105°, C5–C7–O8 108°, C5–C7–C9 116°, O8–C7–C9 107°, C7–C9–C10 115°, C9–C10–O11 108°

atom  x (Å)   y (Å)   z (Å)
C1    -2.913  0.785   2.083
S2    -1.843  -0.549  1.549
O3    -2.710  -1.518  0.811
C4    -0.941  0.382   0.295
C5    -0.235  -0.609  -0.621
O6    -1.170  -1.264  -1.465
C7    0.746   0.060   -1.575
O8    1.293   -0.934  -2.424
C9    1.916   0.788   -0.933
C10   2.721   -0.030  0.052
O11   2.009   -0.062  1.291
H12   -3.510  1.112   1.234
H13   -2.303  1.595   2.475
H14   -3.556  0.388   2.866
H15   -0.229  1.007   0.833
H16   -1.649  0.985   -0.277
H17   0.309   -1.340  -0.016
H18   -1.859  -1.633  -0.893
H19   0.172   0.779   -2.173
H20   0.556   -1.497  -2.683
H21   2.570   1.094   -1.750
H22   1.574   1.699   -0.439
H23   2.869   -1.039  -0.337
H24   3.699   0.432   0.199
H25   2.483   -0.630  1.899